# Conformers (computed, gas phase, atoms numbered as in the SMILES, hydrogens last, ±0.1 kcal/mol)

## C[S@](=O)[C@H](C#N)CC1CC1

conformer	shape	energy above the lowest (kcal/mol)
1	C1-S2-C4-C5 -68°; S2-C4-C7-C8 64°; C4-C7-C8-C9 -158°	0.00
2	C1-S2-C4-C5 -65°; S2-C4-C7-C8 -173°; C4-C7-C8-C9 80°	0.28
3	C1-S2-C4-C5 -64°; S2-C4-C7-C8 -172°; C4-C7-C8-C9 -156°	0.71
4	C1-S2-C4-C5 -67°; S2-C4-C7-C8 64°; C4-C7-C8-C9 84°	0.85
5	C1-S2-C4-C5 51°; S2-C4-C7-C8 -166°; C4-C7-C8-C9 152°	2.18

## C[S@](=O)[C@@H](C#N)CC1CC1

conformer	shape	energy above the lowest (kcal/mol)
1	C1-S2-C4-C5 43°; S2-C4-C7-C8 63°; C4-C7-C8-C9 -159°	0.00
2	C1-S2-C4-C5 -64°; S2-C4-C7-C8 162°; C4-C7-C8-C9 154°	0.03
3	C1-S2-C4-C5 48°; S2-C4-C7-C8 175°; C4-C7-C8-C9 -80°	0.30
4	C1-S2-C4-C5 -44°; S2-C4-C7-C8 -78°; C4-C7-C8-C9 166°	1.02

## C[S@](=O)[C@@H](C#N)CCN

conformer	shape	energy above the lowest (kcal/mol)
1	C1-S2-C4-C5 49°; S2-C4-C7-C8 172°; C4-C7-C8-N9 -60°; C7-C8-N9-H18 166°	0.00
2	C1-S2-C4-C5 -74°; S2-C4-C7-C8 56°; C4-C7-C8-N9 47°; C7-C8-N9-H18 -92°; hydrogen bond N9-H···O3 2.22 Å	0.75
3	C1-S2-C4-C5 49°; S2-C4-C7-C8 -179°; C4-C7-C8-N9 -54°; C7-C8-N9-H18 -151°	1.06
4	C1-S2-C4-C5 -64°; S2-C4-C7-C8 161°; C4-C7-C8-N9 179°; C7-C8-N9-H18 -173°	1.39
5	C1-S2-C4-C5 -63°; S2-C4-C7-C8 156°; C4-C7-C8-N9 66°; C7-C8-N9-H18 -64°	1.91

## C[S@](=O)[C@H](C#N)CCO

conformer	shape	energy above the lowest (kcal/mol)
1	C1-S2-C4-C5 -55°; S2-C4-C7-C8 -66°; C4-C7-C8-O9 80°; C7-C8-O9-H18 -76°; hydrogen bond O9-H···O3 1.86 Å	0.00
2	C1-S2-C4-C5 -66°; S2-C4-C7-C8 -178°; C4-C7-C8-O9 58°; C7-C8-O9-H18 -176°	0.91
3	C1-S2-C4-C5 177°; S2-C4-C7-C8 59°; C4-C7-C8-O9 -78°; C7-C8-O9-H18 78°; hydrogen bond O9-H···O3 1.82 Å	1.07
4	C1-S2-C4-C5 -65°; S2-C4-C7-C8 -169°; C4-C7-C8-O9 59°; C7-C8-O9-H18 70°	1.12
5	C1-S2-C4-C5 -67°; S2-C4-C7-C8 -84°; C4-C7-C8-O9 -61°; C7-C8-O9-H18 167°	1.74

## C[S@](=O)[C@@H](C#N)CCO

conformer	shape	energy above the lowest (kcal/mol)
1	C1-S2-C4-C5 -73°; S2-C4-C7-C8 53°; C4-C7-C8-O9 44°; C7-C8-O9-H18 -88°; hydrogen bond O9-H···O3 1.96 Å	0.00
2	C1-S2-C4-C5 -52°; S2-C4-C7-C8 101°; C4-C7-C8-O9 -45°; C7-C8-O9-H18 -41°; hydrogen bond O9-H···O3 1.96 Å	0.36
3	C1-S2-C4-C5 49°; S2-C4-C7-C8 177°; C4-C7-C8-O9 -58°; C7-C8-O9-H18 175°	0.69
4	C1-S2-C4-C5 -22°; S2-C4-C7-C8 -81°; C4-C7-C8-O9 57°; C7-C8-O9-H18 36°; hydrogen bond O9-H···O3 1.95 Å	0.84
5	C1-S2-C4-C5 -61°; S2-C4-C7-C8 168°; C4-C7-C8-O9 -58°; C7-C8-O9-H18 176°	1.24

## C[S@](=O)[C@@H](C#N)CN

conformer	shape	energy above the lowest (kcal/mol)
1	C1-S2-C4-C5 45°; S2-C4-C7-N8 -75°; C4-C7-N8-H15 53°; hydrogen bond N8-H···O3 2.24 Å	0.00
2	C1-S2-C4-C5 -51°; S2-C4-C7-N8 79°; C4-C7-N8-H15 169°; hydrogen bond N8-H···O3 2.19 Å	0.54
3	C1-S2-C4-C5 35°; S2-C4-C7-N8 56°; C4-C7-N8-H15 -89°	0.64
4	C1-S2-C4-C5 -35°; S2-C4-C7-N8 -61°; C4-C7-N8-H15 90°	0.67
5	C1-S2-C4-C5 50°; S2-C4-C7-N8 174°; C4-C7-N8-H15 -170°	1.07